Calculated bonds broken and formed (isolated molecules, 298.15 K, bond dissociation enthalpies in kJ/mol, ±2 kJ/mol)

CN(C)c1cccc(CO)n1 + hydrogen, [H][H] -> Cc1cccc(N(C)C)n1 + water, O
Broken: C-O in CN(C)c1cccc(CO)n1 354.3, H-H in hydrogen, [H][H] 435.4
Formed: C-H in Cc1cccc(N(C)C)n1 380.1, O-H in water, O 496.4
ΔH = 789.7 - 876.5 = -86.8 kJ/mol

CC(=O)OCC(=O)N(C)CF + hydrogen, [H][H] -> methyl acetate, COC(C)=O + CN(C=O)CF
Broken: C-C in CC(=O)OCC(=O)N(C)CF 347.0, H-H in hydrogen, [H][H] 435.4
Formed: C-H in methyl acetate, COC(C)=O 415.7, C-H in CN(C=O)CF 396.4
ΔH = 782.4 - 812.1 = -29.7 kJ/mol